Vibrations (computed, isolated molecules, harmonic):

**COC(C)(C)CS, C5H12OS**

Harmonic vibrations (cm^-1): 76, 114, 181, 208, 218, 230, 284, 299, 347, 355, 401, 501, 516, 705, 779, 818, 894, 934, 949, 1004, 1021, 1121, 1158, 1184, 1189, 1224, 1262, 1306, 1326, 1403, 1419, 1467, 1478, 1491, 1496, 1502, 1512, 1518, 1523, 2707, 3013, 3041, 3049, 3062, 3077, 3111, 3121, 3124, 3130, 3136, 3147
Zero-point energy: 103.1 kcal/mol
Entropy at 298.15 K (vibrations below 60 cm^-1 counted as 60): 390.3 J/(mol K)
Rotational constants (GHz): 2.747, 1.645, 1.351

**CC(=O)n1c(F)nnc1N(B(O)O)[Si](C)(C)C, C7H14BFN4O3Si**

Harmonic vibrations (cm^-1): 28, 36, 55, 68, 75, 95, 103, 122, 129, 157, 166, 172, 197, 207, 214, 232, 235, 254, 273, 322, 340, 392, 423, 441, 454, 524, 548, 568, 609, 648, 667, 672, 680, 683, 691, 699, 705, 736, 758, 775, 782, 862, 869, 871, 904, 971, 980, 1037, 1058, 1068, 1110, 1119, 1150, 1292, 1296, 1304, 1309, 1383, 1396, 1412, 1439, 1451, 1457, 1460, 1463, 1466, 1472, 1473, 1480, 1484, 1572, 1656, 1817, 3029, 3030, 3035, 3074, 3107, 3110, 3114, 3117, 3124, 3140, 3158, 3178, 3737, 3874
Zero-point energy: 145.6 kcal/mol
Entropy at 298.15 K (vibrations below 60 cm^-1 counted as 60): 602.3 J/(mol K)
Rotational constants (GHz): 0.616, 0.348, 0.302

**C1CN[C@H]2CCCC[C@H]2[C@H]2CCC[C@@H]2C1, C14H25N**

Harmonic vibrations (cm^-1): 97, 101, 141, 160, 181, 225, 241, 264, 276, 307, 323, 326, 376, 398, 409, 480, 500, 520, 548, 610, 639, 660, 719, 766, 816, 830, 850, 855, 870, 876, 904, 916, 925, 942, 949, 962, 974, 991, 1026, 1034, 1053, 1061, 1065, 1077, 1103, 1118, 1121, 1127, 1148, 1170, 1178, 1183, 1200, 1219, 1245, 1261, 1266, 1274, 1285, 1297, 1305, 1313, 1320, 1330, 1335, 1339, 1349, 1352, 1364, 1370, 1377, 1389, 1389, 1394, 1402, 1410, 1413, 1421, 1483, 1484, 1487, 1492, 1494, 1497, 1500, 1504, 1508, 1514, 1516, 2932, 2975, 2998, 3002, 3013, 3013, 3015, 3021, 3023, 3036, 3037, 3041, 3042, 3044, 3047, 3064, 3072, 3076, 3078, 3080, 3082, 3088, 3097, 3102, 3535
Zero-point energy: 235.9 kcal/mol
Entropy at 298.15 K (vibrations below 60 cm^-1 counted as 60): 460.4 J/(mol K)
Rotational constants (GHz): 0.827, 0.563, 0.383

**C1CN[C@H]2CCCC[C@H]2[C@@H]2CCC[C@H]2C1, C14H25N**

Harmonic vibrations (cm^-1): 42, 83, 113, 145, 159, 207, 224, 249, 278, 299, 304, 322, 361, 407, 423, 451, 488, 528, 545, 580, 610, 655, 711, 781, 789, 809, 831, 864, 885, 898, 908, 920, 934, 940, 954, 977, 990, 995, 1030, 1045, 1064, 1081, 1088, 1091, 1104, 1112, 1120, 1133, 1142, 1156, 1186, 1192, 1200, 1224, 1237, 1259, 1263, 1277, 1286, 1293, 1299, 1304, 1318, 1326, 1330, 1333, 1348, 1350, 1357, 1365, 1368, 1373, 1385, 1389, 1394, 1403, 1403, 1411, 1479, 1491, 1492, 1493, 1495, 1500, 1503, 1510, 1512, 1515, 1520, 2938, 2972, 2976, 3003, 3014, 3018, 3025, 3027, 3033, 3036, 3039, 3039, 3043, 3050, 3055, 3061, 3071, 3072, 3076, 3083, 3085, 3088, 3095, 3102, 3543
Zero-point energy: 235.5 kcal/mol
Entropy at 298.15 K (vibrations below 60 cm^-1 counted as 60): 473.3 J/(mol K)
Rotational constants (GHz): 0.794, 0.539, 0.354

**C1CN[C@H]2CCCC[C@H]2[C@@H]2CCC[C@@H]2C1, C14H25N**

Harmonic vibrations (cm^-1): 92, 98, 133, 143, 182, 191, 224, 268, 281, 298, 316, 371, 382, 413, 453, 458, 481, 507, 559, 575, 628, 689, 743, 796, 802, 816, 834, 848, 863, 882, 892, 914, 923, 929, 937, 973, 990, 1000, 1026, 1037, 1047, 1058, 1065, 1078, 1102, 1106, 1113, 1132, 1155, 1171, 1186, 1197, 1206, 1214, 1246, 1249, 1264, 1275, 1285, 1287, 1306, 1308, 1321, 1325, 1333, 1342, 1344, 1352, 1361, 1369, 1373, 1386, 1388, 1398, 1401, 1412, 1420, 1427, 1479, 1486, 1489, 1492, 1494, 1495, 1500, 1502, 1509, 1512, 1520, 2887, 2994, 3011, 3014, 3017, 3018, 3022, 3026, 3028, 3030, 3033, 3038, 3049, 3054, 3055, 3067, 3067, 3073, 3079, 3081, 3086, 3089, 3098, 3107, 3543
Zero-point energy: 235.9 kcal/mol
Entropy at 298.15 K (vibrations below 60 cm^-1 counted as 60): 463.2 J/(mol K)
Rotational constants (GHz): 0.805, 0.564, 0.391

**CC(=O)Nc1ccc2cc(F)oc2c1, C10H8FNO2**

Harmonic vibrations (cm^-1): 28, 46, 62, 126, 135, 211, 267, 307, 312, 374, 385, 440, 483, 517, 535, 579, 604, 635, 653, 666, 688, 752, 779, 815, 817, 860, 904, 948, 965, 970, 1005, 1023, 1057, 1140, 1167, 1175, 1225, 1265, 1287, 1334, 1365, 1385, 1404, 1462, 1479, 1498, 1536, 1563, 1644, 1678, 1687, 1761, 3054, 3128, 3169, 3170, 3205, 3262, 3284, 3641
Zero-point energy: 102.8 kcal/mol
Entropy at 298.15 K (vibrations below 60 cm^-1 counted as 60): 453.5 J/(mol K)
Rotational constants (GHz): 1.872, 0.347, 0.293